Computed proton affinities (isolated molecules, 298.15 K, from a machine-learned potential, ±2 kJ/mol)

N#Cc1cccnc1S

ion formed,atom,proton affinity (kJ/mol)
N#Cc1ccc[nH+]c1S,N,878.8
[NH+]#Cc1cccnc1S,N,798.8
N#Cc1cccnc1[SH2+],S,745.5

N#Cc1cccnc1[N+](=O)[O-]

ion formed,atom,proton affinity (kJ/mol)
N#Cc1ccc[nH+]c1[N+](=O)[O-],N,827.5
[NH+]#Cc1cccnc1[N+](=O)[O-],N,788.0